Bonds broken and formed (calculated, gas phase, 298.15 K, bond dissociation enthalpies in kJ/mol, from a machine-learned potential, ±2 kJ/mol)

C=Cc1ncccc1F + S → Fc1cccnc1S + C=C
Broken: C-C in C=Cc1ncccc1F 473.4, S-H in S 380.5
Formed: C-S in Fc1cccnc1S 356.0, C-H in C=C 462.1
ΔH = 853.9 - 818.1 = 35.8 kJ/mol